Reaction enthalpies from bond strengths (computed, isolated molecules, 298.15 K, bond dissociation enthalpies in kJ/mol, machine-learned potential, ±2 kJ/mol):

C#CCC(=O)CS + chloromethane (CCl) → propyne (C#CC) + O=C(CS)CCl
Broken: C-C in C#CCC(=O)CS 493.6, C-Cl in chloromethane (CCl) 349.7
Formed: C-C in propyne (C#CC) 528.0, C-Cl in O=C(CS)CCl 317.0
ΔH = 843.3 - 845.0 = -1.7 kJ/mol

Cc1ccc2cccc(C)c2c1 + hydrogen peroxide (OO) → methanol (CO) + Cc1cccc2ccc(O)cc12
Broken: C-C in Cc1ccc2cccc(C)c2c1 432.9, O-O in hydrogen peroxide (OO) 209.5
Formed: C-O in methanol (CO) 384.1, C-O in Cc1cccc2ccc(O)cc12 467.4
ΔH = 642.4 - 851.5 = -209.1 kJ/mol

CS(=O)C1CC1=O + hydrogen chloride (Cl) → O=C1CC1S(=O)CCl + hydrogen ([H][H])
Broken: C-H in CS(=O)C1CC1=O 429.9, Cl-H in hydrogen chloride (Cl) 431.1
Formed: C-Cl in O=C1CC1S(=O)CCl 345.2, H-H in hydrogen ([H][H]) 435.4
ΔH = 861.0 - 780.6 = 80.4 kJ/mol